Effects of one substituent, computed (gas phase, 298.15 K, ±2 kJ/mol)

Bond dissociation enthalpy

| substituent | molecule | product | bond dissociation enthalpy (kJ/mol) |
| --- | --- | --- | --- |
| isopropenyl | C=C(C)C(C#N)CC#N | C=C(C)C(C#N)[CH]C#N + [H] | 395 |
| H | N#CCCC#N | N#C[CH]CC#N + [H] | 396 |
| 4-(trifluoromethyl)phenyl | N#CCC(C#N)c1ccc(C(F)(F)F)cc1 | N#C[CH]C(C#N)c1ccc(C(F)(F)F)cc1 + [H] | 397 |
| methyl | CC(C#N)CC#N | CC(C#N)[CH]C#N + [H] | 397 |
| 2-furyl | N#CCC(C#N)c1ccco1 | N#C[CH]C(C#N)c1ccco1 + [H] | 399 |
| amino | N#CCC(N)C#N | N#C[CH]C(N)C#N + [H] | 401 |
| hydroxy | N#CCC(O)C#N | N#C[CH]C(O)C#N + [H] | 403 |
| trifluoromethoxy | N#CCC(C#N)OC(F)(F)F | N#C[CH]C(C#N)OC(F)(F)F + [H] | 404 |

Deprotonation enthalpy

| substituent | molecule | product | deprotonation enthalpy (kJ/mol) |
| --- | --- | --- | --- |
| nitro | CC(N)C[N+](=O)[O-] | CC(N)[CH-][N+](=O)[O-] | 1473 |
| formyl | CC(N)CC=O | CC(N)[CH-]C=O | 1511 |
| acetyl | CC(=O)CC(C)N | CC(=O)[CH-]C(C)N | 1517 |
| carboxy | CC(N)CC(=O)O | CC(N)[CH-]C(=O)O | 1528 |
| methylsulfonyl | CC(N)CS(C)(=O)=O | CC(N)[CH-]S(C)(=O)=O | 1532 |
| methoxycarbonyl | COC(=O)CC(C)N | COC(=O)[CH-]C(C)N | 1540 |
| cyano | CC(N)CC#N | CC(N)[CH-]C#N | 1552 |
| carbamoyl | CC(N)CC(N)=O | CC(N)[CH-]C(N)=O | 1554 |

| substituent | molecule | product | deprotonation enthalpy (kJ/mol) |
| --- | --- | --- | --- |
| nitro | NC(=O)N1CCC([N+](=O)[O-])CC1 | NC(=O)N1CC[C-]([N+](=O)[O-])CC1 | 1466 |
| formyl | NC(=O)N1CCC(C=O)CC1 | NC(=O)N1CC[C-](C=O)CC1 | 1492 |
| acetyl | CC(=O)C1CCN(C(N)=O)CC1 | CC(=O)[C-]1CCN(C(N)=O)CC1 | 1507 |
| carboxy | NC(=O)N1CCC(C(=O)O)CC1 | NC(=O)N1CC[C-](C(=O)O)CC1 | 1509 |
| methylsulfonyl | CS(=O)(=O)C1CCN(C(N)=O)CC1 | CS(=O)(=O)[C-]1CCN(C(N)=O)CC1 | 1516 |
| methoxycarbonyl | COC(=O)C1CCN(C(N)=O)CC1 | COC(=O)[C-]1CCN(C(N)=O)CC1 | 1520 |
| cyano | N#CC1CCN(C(N)=O)CC1 | N#C[C-]1CCN(C(N)=O)CC1 | 1533 |
| carbamoyl | NC(=O)C1CCN(C(N)=O)CC1 | NC(=O)[C-]1CCN(C(N)=O)CC1 | 1538 |